# Computed reaction enthalpies from bond strengths (isolated molecules, 298.15 K, bond dissociation enthalpies in kcal/mol, machine-learned potential, ±0.6 kcal/mol)

CSCOC(=O)C=Cc1ccc(N)cc1 + ClCl (chlorine) → Cl (hydrogen chloride) + CSCOC(=O)C=Cc1ccc(N)c(Cl)c1; broken H-C in CSCOC(=O)C=Cc1ccc(N)cc1 113.3, Cl-Cl in ClCl (chlorine) 57.8; formed H-Cl in Cl (hydrogen chloride) 103.0, C-Cl in CSCOC(=O)C=Cc1ccc(N)c(Cl)c1 97.6; ΔH 171.1 - 200.6 = -29.5 kcal/mol

Cc1ccc(C=CC(=O)OCCN)cc1 + C (methane) → CN (methylamine) + CCOC(=O)C=Cc1ccc(C)cc1; broken N-C in Cc1ccc(C=CC(=O)OCCN)cc1 86.8, C-H in C (methane) 104.7; formed N-C in CN (methylamine) 84.2, C-H in CCOC(=O)C=Cc1ccc(C)cc1 102.7; ΔH 191.5 - 186.9 = 4.6 kcal/mol

N#CC=CC(=O)OCOc1ccccc1 + ClCl (chlorine) → Cl (hydrogen chloride) + N#CC=CC(=O)OC(Cl)Oc1ccccc1; broken H-C in N#CC=CC(=O)OCOc1ccccc1 98.6, Cl-Cl in ClCl (chlorine) 57.8; formed H-Cl in Cl (hydrogen chloride) 103.0, C-Cl in N#CC=CC(=O)OC(Cl)Oc1ccccc1 81.5; ΔH 156.4 - 184.5 = -28.1 kcal/mol

N#CCC=CC(=O)OCOC(F)(F)F + ClCl (chlorine) → Cl (hydrogen chloride) + N#CC(Cl)C=CC(=O)OCOC(F)(F)F; broken H-C in N#CCC=CC(=O)OCOC(F)(F)F 82.2, Cl-Cl in ClCl (chlorine) 57.8; formed H-Cl in Cl (hydrogen chloride) 103.0, C-Cl in N#CC(Cl)C=CC(=O)OCOC(F)(F)F 57.5; ΔH 140.0 - 160.5 = -20.5 kcal/mol